## Calculated reaction enthalpies from bond strengths (isolated molecules, 298.15 K, bond dissociation enthalpies in kcal/mol, from a machine-learned potential, ±0.5 kcal/mol)

O=S(=O)(O)OC=CCC(F)(F)F + chlorine (ClCl) -> O=S(=O)(O)OC=CCl + FC(F)(F)CCl; broken C-C in O=S(=O)(O)OC=CCC(F)(F)F 107.4, Cl-Cl in chlorine (ClCl) 57.8; formed C-Cl in O=S(=O)(O)OC=CCl 95.5, C-Cl in FC(F)(F)CCl 82.6; ΔH 165.2 - 178.1 = -12.9 kcal/mol

CS(=O)(=O)CC(=O)C(O)CCl + water (O) -> CS(=O)(=O)O + CC(=O)C(O)CCl; broken S-C in CS(=O)(=O)CC(=O)C(O)CCl 65.5, O-H in water (O) 118.6; formed S-O in CS(=O)(=O)O 90.4, C-H in CC(=O)C(O)CCl 96.5; ΔH 184.1 - 186.9 = -2.8 kcal/mol

C=NCOC + water (O) -> methanol (CO) + C=NCO; broken C-O in C=NCOC 82.5, O-H in water (O) 118.6; formed C-O in methanol (CO) 91.8, O-H in C=NCO 103.9; ΔH 201.1 - 195.7 = 5.4 kcal/mol